**Calculated geometry (isolated molecules, Å, at the energy minimum)**

13
C5H7Br
H -1.996 1.219 -0.820
H 0.222 -1.694 0.192
C 0.425 -0.733 0.658
Br 1.549 0.758 2.809
H 1.408 -1.691 2.279
C 1.083 -0.775 1.813
C -0.060 0.428 -1.565
H 0.183 1.345 -2.077
H 0.159 1.404 0.414
C -0.055 0.455 -0.054
C -1.354 0.353 -0.819
H 0.303 -0.471 -2.040
H -1.867 -0.597 -0.789
SMILES: Br/C=C\C1CC1

29
C12H15NS
H -3.338 0.026 1.218
H -0.505 -0.615 -2.251
C 0.526 -0.260 -2.243
C 1.472 -1.439 -2.509
C 1.758 -1.952 -1.122
C -2.500 2.004 1.243
H -1.422 -0.987 0.059
C 0.860 0.219 -0.816
H 0.540 2.807 -0.025
C -0.301 0.838 -0.084
H 1.026 -2.192 -3.159
H -1.376 3.829 1.133
C -1.411 0.074 0.280
C -0.313 2.192 0.237
H 0.610 0.542 -2.975
H -4.439 2.082 1.827
H 1.668 0.959 -0.849
C 1.423 -1.046 -0.192
H 3.451 -2.624 1.162
H 2.397 -1.109 -2.991
C 2.514 -2.646 1.715
C -1.394 2.774 0.890
H -3.677 3.554 1.808
H 2.235 -2.902 -0.928
S 1.634 -1.091 1.534
N -3.565 2.565 1.956
C -2.493 0.641 0.933
H 1.900 -3.476 1.372
H 2.721 -2.767 2.775
SMILES: CSC1=CCC[C@H]1c1ccc(N)cc1

15
C5H8OSi
O 2.157 0.006 0.920
H -1.428 -0.943 2.922
C -0.950 0.706 -0.813
H -1.154 1.643 1.197
C 0.131 0.432 -0.153
Si -1.958 -0.741 1.559
H -1.465 0.876 -1.740
C -1.097 0.673 0.705
H -1.744 -1.963 0.757
H 1.769 -0.886 -2.002
C 1.564 0.119 -0.132
H 3.286 -0.233 -1.334
H 2.073 0.843 -2.078
C 2.225 -0.050 -1.472
H -3.410 -0.481 1.663
SMILES: CC(=O)C1=C[C@H]1[SiH3]

16
C6H5BrN2O2
C -0.439 0.011 0.100
H 1.035 0.442 3.518
C -0.975 -0.153 -1.287
C 0.178 -0.916 2.068
H -1.484 0.753 -1.609
O -0.344 -0.593 -3.511
H 0.253 -1.801 2.685
Br 0.961 3.108 2.194
C 0.608 0.313 2.537
H 0.417 -0.774 -4.077
O 1.307 -0.518 -1.995
C 0.140 -0.436 -2.263
C 0.442 1.376 1.659
N -0.351 -1.082 0.852
H -1.678 -0.982 -1.326
N -0.071 1.250 0.454
SMILES: O=C(O)Cc1nccc(Br)n1

42
C14H26SSi
C 2.206 1.309 -2.498
H -2.674 0.699 2.317
S -1.467 -0.025 -1.045
C -0.717 -3.195 0.380
C 0.729 0.993 0.028
H -3.950 -3.220 1.075
H 0.832 -0.634 1.445
H 2.700 0.332 -2.555
H 0.330 -3.056 0.656
Si -1.819 -1.970 1.258
H -0.014 1.998 2.486
C 2.659 1.987 -1.205
C 2.233 1.217 0.044
H -2.243 -1.477 3.666
H 2.528 1.759 0.946
H 3.690 2.274 -3.751
H 2.138 3.110 -3.687
H 2.225 2.993 -1.170
H 0.166 2.023 -2.469
H 0.817 -0.704 -1.279
C -1.620 -2.180 3.109
C 0.153 0.181 1.178
H -0.412 0.467 3.285
H 2.740 0.247 0.073
H 3.744 2.114 -1.221
H 0.392 0.539 -3.392
C -1.829 0.927 1.668
C 2.610 2.126 -3.716
C 0.316 0.271 -1.246
H -4.251 -1.495 1.281
C -0.439 1.006 2.340
H 0.230 1.970 0.012
H -0.585 -2.031 3.420
C 0.694 1.063 -2.483
C -3.607 -2.225 0.787
H -0.802 -3.082 -0.701
H 2.304 1.635 -4.640
H -0.993 -4.219 0.638
H -3.742 -2.119 -0.290
H -1.912 -3.188 3.409
H -2.067 1.812 1.079
C -1.299 -0.230 0.769
SMILES: C[C@H]1CC[C@H]2[C@H](C1)S[C@]1([Si](C)(C)C)CC[C@H]21

42
C14H26SSi
H -1.662 1.272 -0.850
H 0.987 0.148 3.705
H -0.264 -0.678 -2.716
C 2.685 -0.415 0.385
H -1.588 -2.386 0.783
H -1.040 0.066 1.070
Si 1.289 1.658 1.735
H -0.779 2.836 1.010
C 1.734 -1.495 0.999
H 0.859 -1.208 -0.874
H 1.805 1.644 4.136
S 0.744 1.427 -1.172
H -1.656 -2.233 -4.104
C -0.828 -0.484 0.153
C -1.163 -0.147 -2.393
H -3.364 -2.463 -3.726
C 2.560 2.975 1.357
H 2.704 0.353 3.345
H 1.962 -2.537 0.788
H -1.118 1.803 2.409
C -1.849 -1.618 0.051
H 3.070 -0.738 -0.582
H -0.267 3.327 2.624
C 0.643 -0.826 0.132
H -1.340 0.630 -3.141
H -2.772 -2.985 -1.328
C 1.741 0.863 3.375
C -0.383 2.470 1.956
H 3.499 -0.038 1.003
C -2.556 -1.731 -3.745
H -1.064 -2.723 -1.639
H 1.599 -1.353 2.067
H 3.551 2.542 1.205
H 2.292 3.526 0.455
H -3.227 -0.626 -2.036
C -1.990 -2.222 -1.339
C -2.317 -1.143 -2.363
H -2.817 -0.955 -4.465
C 1.411 0.481 0.244
H 2.631 3.687 2.181
C -0.895 0.521 -1.044
H -2.827 -1.228 0.349
SMILES: C[C@H]1CC[C@H]2[C@@H]3CC[C@@]3([Si](C)(C)C)S[C@H]2C1